Proton affinities (computed, isolated molecules, 298.15 K, ±0.5 kcal/mol):

**Fc1cnc(Cc2ccccc2)nc1**

| ion formed | atom | proton affinity (kcal/mol) |
| --- | --- | --- |
| Fc1cnc(Cc2ccccc2)[nH+]c1 | N | 218.0 |

**Fc1cnc(Cl)nc1**

| ion formed | atom | proton affinity (kcal/mol) |
| --- | --- | --- |
| Fc1cnc(Cl)[nH+]c1 | N | 201.4 |

**Fc1cnc(F)nc1**

| ion formed | atom | proton affinity (kcal/mol) |
| --- | --- | --- |
| Fc1cnc(F)[nH+]c1 | N | 196.6 |

**Fc1cnc(S)nc1**

| ion formed | atom | proton affinity (kcal/mol) |
| --- | --- | --- |
| Fc1cnc(S)[nH+]c1 | N | 206.9 |
| Fc1cnc([SH2+])nc1 | S | 180.2 |

**Fc1cncnc1**

| ion formed | atom | proton affinity (kcal/mol) |
| --- | --- | --- |
| Fc1cnc[nH+]c1 | N | 205.3 |

**Fc1ncc(C2CC2)cn1**

| ion formed | atom | proton affinity (kcal/mol) |
| --- | --- | --- |
| Fc1ncc(C2CC2)c[nH+]1 | N | 209.0 |

**Fc1ncc(S)cn1**

| ion formed | atom | proton affinity (kcal/mol) |
| --- | --- | --- |
| Fc1ncc(S)c[nH+]1 | N | 202.7 |
| Fc1ncc([SH2+])cn1 | S | 172.4 |